Conformers of CC(=O)C[C@](N)(C#N)[N+](=O)[O-], calculated (gas phase, atoms numbered as in the SMILES, hydrogens last, machine-learned potential, ±0.1 kcal/mol):

| conformer | shape | relative energy (kcal/mol) |
| --- | --- | --- |
| 1 | C1-C2-C4-C5 -167°; C2-C4-C5-N6 -65°; C4-C5-N6-H17 -179°; C4-C5-N9-O10 -149°; hydrogen bond N6-H···O3 2.17 Å | 0.00 |
| 2 | C1-C2-C4-C5 168°; C2-C4-C5-N6 65°; C4-C5-N6-H17 -63°; C4-C5-N9-O10 20°; hydrogen bond N6-H···O3 2.14 Å | 3.35 |
| 3 | C1-C2-C4-C5 -105°; C2-C4-C5-N6 62°; C4-C5-N6-H17 -173°; C4-C5-N9-O10 76° | 5.28 |
| 4 | C1-C2-C4-C5 166°; C2-C4-C5-N6 63°; C4-C5-N6-H17 58°; C4-C5-N9-O10 90°; hydrogen bond N6-H···O3 2.24 Å | 5.64 |
| 5 | C1-C2-C4-C5 172°; C2-C4-C5-N6 -172°; C4-C5-N6-H17 -169°; C4-C5-N9-O10 163° | 5.67 |